## Enthalpies of homolysis of c1ccc(CC2COC(c3ccccc3)C2)cc1 (calculated, isolated molecules, 298.15 K, from a machine-learned potential, ±0.03 eV)

bond,radicals formed,enthalpy of homolysis (eV)
C-C,[c]1ccccc1 + [CH2]C1COC(c2ccccc2)C1,4.502
C-C,[CH2]c1ccccc1 + [CH]1COC(c2ccccc2)C1,3.340
C-C,[CH]1CC(Cc2ccccc2)CO1 + [c]1ccccc1,4.293
C-H,[c]1ccc(CC2COC(c3ccccc3)C2)cc1 + [H],4.890
C-H,[c]1cccc(CC2COC(c3ccccc3)C2)c1 + [H],4.872
C-H,[c]1ccccc1CC1COC(c2ccccc2)C1 + [H],4.867
C-H,[CH](c1ccccc1)C1COC(c2ccccc2)C1 + [H],3.870
C-H,c1ccc(C[C]2COC(c3ccccc3)C2)cc1 + [H],4.204
C-H,[CH]1OC(c2ccccc2)CC1Cc1ccccc1 + [H],4.084
C-H,c1ccc(CC2CO[C](c3ccccc3)C2)cc1 + [H],3.510
C-H,[c]1ccccc1C1CC(Cc2ccccc2)CO1 + [H],4.869
C-H,[c]1cccc(C2CC(Cc3ccccc3)CO2)c1 + [H],4.878
C-H,[c]1ccc(C2CC(Cc3ccccc3)CO2)cc1 + [H],4.896
C-H,[CH]1C(Cc2ccccc2)COC1c1ccccc1 + [H],4.329